# Enthalpies of homolysis (calculated, isolated molecules, 298.15 K, machine-learned potential, ±0.02 eV)

## CS(=O)(=O)COC(=O)NCC(=O)O

bond  radicals formed                                      enthalpy of homolysis (eV)
O-H   CS(=O)(=O)COC(=O)NCC([O])=O + [H] (hydrogen atom)    4.848
C-O   CS(=O)(=O)COC(=O)NC[C]=O + [OH] (hydroxyl radical)   4.846
N-H   CS(=O)(=O)COC(=O)[N]CC(=O)O + [H] (hydrogen atom)    4.803
C-H   [CH2]S(=O)(=O)COC(=O)NCC(=O)O + [H] (hydrogen atom)  4.561
C-N   CS(=O)(=O)CO[C]=O + [NH]CC(=O)O                      4.538
C-O   CS(=O)(=O)C[O] + O=[C]NCC(=O)O                       4.378
C-H   CS(=O)(=O)[CH]OC(=O)NCC(=O)O + [H] (hydrogen atom)   4.335
C-N   CS(=O)(=O)COC([NH])=O + [CH2]C(=O)O                  4.090
C-O   [CH2]S(C)(=O)=O + [O]C(=O)NCC(=O)O                   3.892
C-C   [CH2]NC(=O)OCS(C)(=O)=O + O=[C]O                     3.774
C-H   CS(=O)(=O)COC(=O)N[CH]C(=O)O + [H] (hydrogen atom)   3.732
C-S   [CH3] (methyl radical) + O=C(O)CNC(=O)OC[S](=O)=O    3.149
C-S   C[S](=O)=O + [CH2]OC(=O)NCC(=O)O                     2.966

## CS(=O)(=O)COC(=O)NCC1CC1

bond  radicals formed                                     enthalpy of homolysis (eV)
C-H   CS(=O)(=O)COC(=O)NCC1[CH]C1 + [H] (hydrogen atom)   4.741
N-H   CS(=O)(=O)COC(=O)[N]CC1CC1 + [H] (hydrogen atom)    4.732
C-H   CS(=O)(=O)COC(=O)NC[C]1CC1 + [H] (hydrogen atom)    4.640
C-N   CS(=O)(=O)CO[C]=O + [NH]CC1CC1                      4.556
C-H   [CH2]S(=O)(=O)COC(=O)NCC1CC1 + [H] (hydrogen atom)  4.544
C-O   CS(=O)(=O)C[O] + O=[C]NCC1CC1                       4.361
C-H   CS(=O)(=O)[CH]OC(=O)NCC1CC1 + [H] (hydrogen atom)   4.316
C-N   CS(=O)(=O)COC([NH])=O + [CH2]C1CC1                  4.184
C-C   [CH2]NC(=O)OCS(C)(=O)=O + [CH]1CC1                  4.080
C-H   CS(=O)(=O)COC(=O)N[CH]C1CC1 + [H] (hydrogen atom)   4.071
C-O   [CH2]S(C)(=O)=O + [O]C(=O)NCC1CC1                   3.856
C-S   [CH3] (methyl radical) + O=C(NCC1CC1)OC[S](=O)=O    3.118
C-S   C[S](=O)=O + [CH2]OC(=O)NCC1CC1                     2.964